**Computed heats of reaction (gas phase, 298.15 K, machine-learned potential, ±0.9 kcal/mol)**

reaction: type; ΔH (kcal/mol)
- COCC1C=CC(Cc2ccccc2)C=C1 + methane (C) = CC1C=CC(Cc2ccccc2)C=C1 + dimethyl ether (COC): exchange of groups with methane; 6.4
- COCC1C=CC(Cc2ccccc2)C=C1 + nitric acid (O[N+](=O)[O-]) = COCC1C=CC(Cc2ccc([N+](=O)[O-])cc2)C=C1 + water (O): nitration of the aromatic ring with nitric acid; -29.5
- COCC1C=CC(Cc2ccccc2)C=C1 + nitric acid (O[N+](=O)[O-]) = COCC1C=CC(Cc2cccc([N+](=O)[O-])c2)C=C1 + water (O): nitration of the aromatic ring with nitric acid; -30.6
- COCC1C=CC(Cc2ccccc2)C=C1 + chlorine (ClCl) = COC(Cl)C1C=CC(Cc2ccccc2)C=C1 + hydrogen chloride (Cl): chlorination of a saturated carbon; -35.8
- COCC1C=CC(Cc2ccccc2)C=C1 + hydrogen chloride (Cl) = COCC1C=CC(Cc2ccccc2)C(Cl)C1: addition of hydrogen chloride to the C=C bond; -13.9
- COCC1C=CC(Cc2ccccc2)C=C1 + hydrogen bromide (Br) = COCC1C=CC(Cc2ccccc2)CC1Br: addition of hydrogen bromide to the C=C bond; -15.8
- COCC1C=CC(Cc2ccccc2)C=C1 + chlorine (ClCl) = COCC1C=CC(Cc2ccc(Cl)cc2)C=C1 + hydrogen chloride (Cl): chlorination of the aromatic ring; -30.1
- COCC1C=CC(Cc2ccccc2)C=C1 + water (O) = COCC1C=CC(Cc2ccccc2)C(O)C1: addition of water to the C=C bond; -7.3